Calculated positions (Å), relaxed positions (Å), forces (meV/Å, ±9) and work on the way back, half of force times distance (meV), distorted molecules. Atoms in the order of the SMILES, hydrogens last

# C=C(/C=C/CCl)CC

atom	x (Å)	y (Å)	z (Å)	x0 (Å)	y0 (Å)	z0 (Å)	Fx (meV/Å)	Fy (meV/Å)	Fz (meV/Å)	work (meV)
C1	1.690	-0.616	-1.190	1.690	-0.616	-1.190	70	21	-22	0
C2	0.694	-0.168	-0.410	0.694	-0.168	-0.410	-4	-170	-120	0
C3	-0.550	-0.936	-0.346	-0.550	-0.936	-0.346	-1477	1933	2121	0
C4	-1.617	-0.525	0.480	-1.616	-0.631	0.405	1067	-8595	-6555	702
C5	-2.839	-1.473	0.430	-2.839	-1.473	0.430	564	1456	799	0
Cl6	-4.263	-0.545	-0.160	-4.263	-0.545	-0.160	-123	-54	-39	0
C7	0.787	1.092	0.406	0.787	1.092	0.406	8	7	-1	0
C8	2.095	1.856	0.280	2.095	1.856	0.280	-1	6	21	0
H9	1.573	-1.528	-1.758	1.573	-1.528	-1.758	6	-3	-6	0
H10	2.631	-0.094	-1.279	2.631	-0.094	-1.279	10	-9	-13	0
H11	-0.590	-1.825	-0.968	-0.590	-1.825	-0.968	-306	49	188	0
H12	-1.625	0.252	1.031	-1.625	0.252	1.031	-58	5253	3719	0
H13	-2.742	-2.342	-0.212	-2.742	-2.342	-0.212	332	207	-40	0
H14	-3.098	-1.790	1.437	-3.098	-1.790	1.437	-105	-98	-28	0
H15	-0.044	1.743	0.122	-0.044	1.743	0.122	9	-2	-4	0
H16	0.615	0.835	1.455	0.615	0.835	1.455	7	-1	-3	0
H17	2.941	1.251	0.606	2.941	1.251	0.606	-5	4	-1	0
H18	2.068	2.752	0.898	2.068	2.752	0.898	2	-9	-4	0
H19	2.275	2.164	-0.748	2.275	2.164	-0.748	4	5	-12	0

Sum of the work: 702 meV. Energy above the relaxed shape: 653 meV

# CCC(=O)C[C@H](O)C1CC1

atom	x (Å)	y (Å)	z (Å)	x0 (Å)	y0 (Å)	z0 (Å)	Fx (meV/Å)	Fy (meV/Å)	Fz (meV/Å)	work (meV)
C1	-2.093	-2.769	-2.335	-2.064	-2.640	-2.233	-2926	13620	14201	1560
C2	-0.708	-1.933	-1.850	-0.762	-1.960	-1.856	-3831	443	-906	100
C3	-0.925	-0.996	-0.644	-0.877	-1.077	-0.638	5126	-1577	-1729	182
O4	-1.918	-0.966	-0.028	-1.911	-1.001	-0.002	-3004	684	1802	1
C5	0.431	-0.246	-0.208	0.351	-0.283	-0.253	-3636	1764	-921	134
C6	0.142	0.484	1.160	0.215	0.435	1.083	2554	790	-2517	171
O7	-0.876	1.447	1.149	-0.857	1.359	1.040	287	-95	-563	38
C8	1.458	1.186	1.431	1.479	1.180	1.420	2422	-7079	648	43
C9	1.643	2.496	0.937	1.708	2.557	0.870	2538	2010	-3154	249
C10	1.561	2.235	2.314	1.438	2.363	2.338	-4364	6294	7262	758
H11	-2.616	-3.271	-1.603	-2.420	-3.270	-1.422	-164	-1605	1775	144
H12	-1.901	-3.160	-3.047	-1.931	-3.255	-3.120	4082	-9202	-15556	944
H13	-2.881	-1.966	-2.557	-2.838	-1.902	-2.437	1191	-819	-77	-5
H14	-0.338	-1.257	-2.649	-0.378	-1.343	-2.673	-222	-733	102	35
H15	-0.025	-2.704	-1.676	0.026	-2.692	-1.653	1529	-719	625	42
H16	0.586	0.543	-1.027	0.537	0.454	-1.040	233	-1123	1134	37
H17	1.238	-0.953	-0.137	1.214	-0.953	-0.248	309	-143	-59	0
H18	-0.152	-0.269	1.799	0.024	-0.311	1.863	-52	-1597	1988	93
H19	-1.614	0.880	0.969	-1.646	0.829	0.888	-1179	59	-152	24
H20	2.425	0.488	1.639	2.349	0.540	1.498	-2417	1221	-1442	225
H21	0.905	2.999	0.423	0.910	2.990	0.286	-1711	708	-738	43
H22	2.588	2.858	0.671	2.709	2.822	0.565	1379	-108	-981	137
H23	2.366	2.611	3.034	2.256	2.494	3.029	-1175	-1306	-1180	144
H24	0.438	2.704	2.568	0.467	2.667	2.694	3029	-1485	439	99

Sum of the work: 5196 meV. Energy above the relaxed shape: 4879 meV

# C=C[C@H](S/C=C/C(C)=O)C(=O)O

atom	x (Å)	y (Å)	z (Å)	x0 (Å)	y0 (Å)	z0 (Å)	Fx (meV/Å)	Fy (meV/Å)	Fz (meV/Å)	work (meV)
C1	2.461	2.887	-1.502	2.461	2.887	-1.502	18	-13	-25	0
C2	1.916	1.708	-1.793	1.916	1.708	-1.793	-26	103	-22	0
C3	0.817	1.109	-0.975	0.817	1.109	-0.975	246	45	-167	0
S4	1.468	-0.414	-0.196	1.468	-0.414	-0.196	-1410	233	498	0
C5	-0.001	-0.801	0.772	0.102	-0.880	0.779	7560	-7119	1430	676
C6	0.097	-1.979	1.549	0.097	-1.979	1.549	-1372	2764	-1272	0
C7	-1.055	-2.369	2.383	-1.055	-2.369	2.383	120	-81	11	0
C8	-2.297	-1.511	2.369	-2.297	-1.511	2.369	-10	-6	-23	0
O9	-0.991	-3.373	3.068	-0.991	-3.373	3.068	-26	-86	66	0
C10	-0.414	0.745	-1.771	-0.414	0.745	-1.771	33	-23	-27	0
O11	-1.536	0.826	-1.340	-1.536	0.826	-1.340	-10	6	6	0
O12	-0.127	0.287	-2.999	-0.127	0.287	-2.999	10	18	10	0
H13	3.256	3.298	-2.105	3.256	3.298	-2.105	5	-5	8	0
H14	2.126	3.469	-0.653	2.126	3.469	-0.653	-10	8	4	0
H15	2.257	1.132	-2.643	2.257	1.132	-2.643	-1	-5	-1	0
H16	0.505	1.789	-0.186	0.505	1.789	-0.186	12	2	4	0
H17	-0.758	-0.225	0.723	-0.758	-0.225	0.723	-5205	3915	-304	0
H18	0.949	-2.645	1.600	0.949	-2.645	1.600	101	255	-229	0
H19	-2.703	-1.433	1.360	-2.703	-1.433	1.360	-1	-7	19	0
H20	-2.071	-0.502	2.712	-2.071	-0.502	2.712	0	5	15	0
H21	-3.034	-1.959	3.026	-3.034	-1.959	3.026	-14	-3	6	0
H22	-0.967	0.040	-3.404	-0.967	0.040	-3.404	-19	-7	-6	0

Sum of the work: 676 meV. Energy above the relaxed shape: 627 meV

# C=CCCOS(=O)(=O)c1ccccc1

atom	x (Å)	y (Å)	z (Å)	x0 (Å)	y0 (Å)	z0 (Å)	Fx (meV/Å)	Fy (meV/Å)	Fz (meV/Å)	work (meV)
C1	2.384	-0.552	1.852	2.337	-0.530	1.824	-2093	4579	-2065	128
C2	1.273	0.248	1.890	1.260	0.251	1.892	1180	-1739	877	-9
C3	0.054	-0.077	2.774	0.052	-0.050	2.722	1511	3016	-3316	125
C4	-1.136	-0.171	1.940	-1.200	-0.185	1.881	-3817	958	-3062	206
O5	-1.071	-1.421	0.974	-1.052	-1.378	1.078	3065	1648	7319	445
S6	-1.753	-1.407	-0.286	-1.785	-1.401	-0.319	-6342	703	-4777	182
O7	-1.592	-2.731	-0.788	-1.623	-2.729	-0.789	-12	178	-383	1
O8	-3.149	-0.855	-0.146	-3.073	-0.808	-0.181	3892	-1079	-359	129
C9	-0.771	-0.296	-1.246	-0.782	-0.321	-1.278	1508	-2334	-262	25
C10	-1.243	0.882	-1.632	-1.268	0.928	-1.644	-4451	3674	689	136
C11	-0.524	1.833	-2.336	-0.452	1.777	-2.386	4125	-4032	-561	275
C12	0.771	1.376	-2.747	0.827	1.372	-2.749	115	799	-120	2
C13	1.292	0.066	-2.399	1.299	0.115	-2.377	1332	3343	-1730	68
C14	0.530	-0.735	-1.668	0.497	-0.740	-1.639	-2436	-1027	1951	71
H15	3.196	-0.255	1.211	3.182	-0.267	1.206	208	-208	9	0
H16	2.411	-1.384	2.397	2.395	-1.452	2.388	371	-3262	2047	99
H17	1.235	1.132	1.289	1.228	1.163	1.305	-102	441	-252	5
H18	-0.115	0.772	3.418	-0.127	0.761	3.433	-71	-80	714	6
H19	0.218	-0.972	3.193	0.202	-0.964	3.296	545	-2961	2295	102
H20	-1.353	0.743	1.183	-1.325	0.681	1.229	839	-1959	1843	115
H21	-2.100	-0.285	2.522	-2.095	-0.300	2.487	1150	-245	-775	18
H22	-2.315	1.225	-1.325	-2.270	1.214	-1.359	1908	-1080	-409	56
H23	-0.847	2.734	-2.679	-0.819	2.749	-2.682	-1157	2307	-526	2
H24	1.414	2.087	-3.337	1.456	2.032	-3.328	-685	-967	659	15
H25	2.336	-0.166	-2.690	2.293	-0.198	-2.668	-969	-21	159	23
H26	0.831	-1.692	-1.319	0.843	-1.720	-1.344	388	-649	37	11

Sum of the work: 2236 meV. Energy above the relaxed shape: 2216 meV

# O=C(CC(F)(F)F)OC(F)(F)F

atom	x (Å)	y (Å)	z (Å)	x0 (Å)	y0 (Å)	z0 (Å)	Fx (meV/Å)	Fy (meV/Å)	Fz (meV/Å)	work (meV)
O1	0.794	0.074	-1.243	0.794	0.074	-1.243	-46	-41	-171	0
C2	0.027	-0.034	-0.345	0.027	-0.034	-0.345	238	188	840	0
C3	0.264	0.237	1.116	0.264	0.237	1.116	100	28	-37	0
C4	1.675	0.679	1.416	1.675	0.679	1.416	11	-47	65	0
F5	1.985	1.813	0.796	1.985	1.813	0.796	5	28	-26	0
F6	2.571	-0.244	1.070	2.571	-0.244	1.070	-21	10	-11	0
F7	1.802	0.889	2.731	1.802	0.889	2.731	-5	5	-9	0
O8	-1.287	-0.443	-0.483	-1.287	-0.443	-0.483	1311	391	45	0
C9	-1.608	-0.714	-1.758	-1.735	-0.750	-1.746	-5923	-1640	520	409
F10	-1.666	0.291	-2.556	-1.666	0.291	-2.556	970	918	-613	0
F11	-2.998	-1.107	-1.618	-2.998	-1.107	-1.618	2015	575	-149	0
F12	-1.059	-1.752	-2.275	-1.059	-1.752	-2.275	1373	-409	-452	0
H13	0.049	-0.664	1.687	0.049	-0.664	1.687	-5	-15	-2	0
H14	-0.422	1.011	1.451	-0.422	1.011	1.451	-23	8	0	0

Sum of the work: 409 meV. Energy above the relaxed shape: 442 meV